Calculated conformers (gas phase, atoms numbered as in the SMILES, hydrogens last, ±0.004 eV):

**O=C1N[C@H](CF)[C@H]1OC(F)(F)F**

conformer,shape,energy above the lowest (eV)
1,N3-C4-C5-F6 67°; C4-C7-O8-C9 -89°; C7-O8-C9-F10 177°,0.000
2,N3-C4-C5-F6 -56°; C4-C7-O8-C9 -90°; C7-O8-C9-F10 56°,0.009
3,N3-C4-C5-F6 70°; C4-C7-O8-C9 -160°; C7-O8-C9-F10 -56°,0.038
4,N3-C4-C5-F6 -56°; C4-C7-O8-C9 -158°; C7-O8-C9-F10 -55°,0.050
5,N3-C4-C5-F6 -174°; C4-C7-O8-C9 -91°; C7-O8-C9-F10 -179°,0.069

**O=C1N[C@H](CF)[C@@H]1OC(F)(F)F**

conformer,shape,energy above the lowest (eV)
1,N3-C4-C5-F6 67°; C4-C7-O8-C9 101°; C7-O8-C9-F10 -177°,0.000
2,N3-C4-C5-F6 69°; C4-C7-O8-C9 158°; C7-O8-C9-F10 177°,0.028
3,N3-C4-C5-F6 179°; C4-C7-O8-C9 152°; C7-O8-C9-F10 56°,0.079
4,N3-C4-C5-F6 -44°; C4-C7-O8-C9 100°; C7-O8-C9-F10 -177°,0.080

**O=C1N[C@H](CF)[C@@H]1c1ccccc1**

conformer,shape,energy above the lowest (eV)
1,N3-C4-C5-F6 68°; C4-C7-C8-C9 81°,0.000
2,N3-C4-C5-F6 176°; C4-C7-C8-C9 -101°,0.044
3,N3-C4-C5-F6 -43°; C4-C7-C8-C9 -95°,0.096

**O=C1N[C@H](CO)[C@H]1C(F)F**

conformer,shape,energy above the lowest (eV)
1,N3-C4-C5-O6 -54°; C4-C5-O6-H15 57°; C4-C7-C8-F9 -72°,0.000
2,N3-C4-C5-O6 67°; C4-C5-O6-H15 -179°; C4-C7-C8-F9 44°,0.031
3,N3-C4-C5-O6 66°; C4-C5-O6-H15 -77°; C4-C7-C8-F9 44°,0.056
4,N3-C4-C5-O6 -179°; C4-C5-O6-H15 53°; C4-C7-C8-F9 44°,0.073
5,N3-C4-C5-O6 67°; C4-C5-O6-H15 -179°; C4-C7-C8-F9 -67°,0.079

**O=C1N[C@H](CO)[C@@H]1C(F)F**

conformer,shape,energy above the lowest (eV)
1,N3-C4-C5-O6 70°; C4-C5-O6-H15 -174°; C4-C7-C8-F9 67°,0.000
2,N3-C4-C5-O6 -49°; C4-C5-O6-H15 56°; C4-C7-C8-F9 180°,0.005
3,N3-C4-C5-O6 67°; C4-C5-O6-H15 -90°; C4-C7-C8-F9 -54°,0.037
4,N3-C4-C5-O6 -31°; C4-C5-O6-H15 -72°; C4-C7-C8-F9 -51°,0.050

**O=C1N[C@H](CO)[C@H]1CCl**

conformer,shape,energy above the lowest (eV)
1,N3-C4-C5-O6 -53°; C4-C5-O6-H14 56°; C4-C7-C8-Cl9 -70°,0.000
2,N3-C4-C5-O6 66°; C4-C5-O6-H14 -180°; C4-C7-C8-Cl9 -72°,0.005
3,N3-C4-C5-O6 -180°; C4-C5-O6-H14 49°; C4-C7-C8-Cl9 -74°,0.025
4,N3-C4-C5-O6 66°; C4-C5-O6-H14 -78°; C4-C7-C8-Cl9 -71°,0.036
5,N3-C4-C5-O6 69°; C4-C5-O6-H14 -176°; C4-C7-C8-Cl9 47°,0.054